Calculated positions (Å) and forces (eV/Å, ±0.009), distorted molecules. Atoms in the order of the SMILES, hydrogens last

CP(C)/C(O)=C/C(=O)CC(=O)O

Energy above the relaxed shape: 9.69 eV

C1: at (0.13, 2.96, 0.35); force (17.89, -4.10, 27.36)
P2: at (-0.75, 2.08, 1.58); force (-0.47, -2.30, 2.73)
C3: at (0.52, 1.69, 3.00); force (-6.33, 3.22, 1.47)
C4: at (-0.47, 0.40, 1.01); force (-3.73, -5.32, -4.85)
O5: at (-0.93, -0.66, 1.69); force (-0.72, 3.82, 7.07)
C6: at (-0.59, -0.14, -0.32); force (3.49, 9.41, -0.38)
C7: at (-0.51, -1.48, -0.77); force (0.24, 8.61, -6.50)
O8: at (-0.70, -2.33, -0.03); force (-0.72, -8.77, 4.85)
C9: at (-0.38, -1.55, -2.29); force (8.02, -0.34, 0.81)
C10: at (0.59, -2.69, -2.85); force (-6.45, 1.85, 7.40)
O11: at (1.24, -2.66, -3.76); force (4.74, 0.49, -7.09)
O12: at (0.50, -3.67, -2.03); force (0.97, -4.04, 1.47)
H13: at (1.10, 2.55, 0.33); force (1.25, -0.63, -1.30)
H14: at (0.36, 3.94, 0.95); force (-0.58, -1.35, -1.22)
H15: at (-0.29, 3.14, -0.26); force (-16.86, 7.28, -25.70)
H16: at (0.13, 1.07, 3.78); force (-0.58, -1.47, -0.42)
H17: at (0.41, 2.57, 3.62); force (1.47, 1.06, -0.20)
H18: at (1.35, 1.39, 2.60); force (5.09, -1.24, -1.70)
H19: at (-0.65, -1.46, 1.38); force (0.88, -3.07, -1.68)
H20: at (-0.33, 0.92, -0.92); force (-0.49, -3.59, -0.22)
H21: at (0.12, -0.79, -2.90); force (-0.11, 1.28, 1.46)
H22: at (-1.18, -1.62, -2.80); force (-6.85, -1.10, -3.14)
H23: at (0.00, -3.52, -1.21); force (-0.14, 0.29, -0.23)

CP(C)CC(=N)OCC1CC1

Energy above the relaxed shape: 8.21 eV

C1: at (-0.75, -2.17, -0.52); force (1.60, 6.16, 1.46)
P2: at (-1.96, -1.46, -1.74); force (2.45, -0.40, -0.23)
C3: at (-0.62, -1.22, -3.06); force (-12.53, -8.21, -4.87)
C4: at (-2.12, 0.26, -1.17); force (0.23, 3.44, -1.16)
C5: at (-0.79, 1.10, -0.85); force (-21.08, -16.41, 21.06)
N6: at (-0.16, 1.50, -1.55); force (20.23, 14.88, -23.58)
O7: at (-0.41, 0.80, 0.53); force (-10.00, -3.64, -4.20)
C8: at (0.63, 1.34, 0.85); force (8.82, 5.71, 3.87)
C9: at (0.86, 1.15, 2.36); force (3.86, -3.09, -2.79)
C10: at (2.32, 0.87, 2.80); force (-2.26, 3.26, 6.01)
C11: at (1.43, -0.24, 2.81); force (-1.32, -3.98, -2.60)
H12: at (0.34, -1.46, -0.34); force (-3.04, -2.09, -1.07)
H13: at (-1.20, -1.92, 0.45); force (-0.06, -1.03, 0.33)
H14: at (-0.51, -3.13, -0.75); force (0.60, -3.00, -0.25)
H15: at (0.14, -0.77, -2.92); force (9.69, 5.61, 2.24)
H16: at (-1.23, -0.82, -3.95); force (1.19, -0.05, 1.10)
H17: at (-0.49, -2.35, -3.49); force (0.28, 2.55, 1.30)
H18: at (-2.75, 0.44, -0.33); force (-0.82, -0.51, 0.39)
H19: at (-2.61, 0.83, -2.11); force (0.89, -1.20, 1.98)
H20: at (-0.40, 1.70, -2.56); force (0.51, -0.58, 1.94)
H21: at (0.71, 2.44, 0.62); force (-0.68, -0.22, 0.51)
H22: at (1.47, 1.08, 0.22); force (1.19, -1.05, 0.06)
H23: at (0.16, 1.55, 2.96); force (-1.80, 1.48, 2.08)
H24: at (2.58, 1.29, 3.85); force (-0.14, -0.49, -1.95)
H25: at (3.04, 0.90, 2.12); force (2.88, 0.27, -2.68)
H26: at (1.01, -0.83, 3.68); force (0.79, 1.28, -1.06)
H27: at (1.76, -0.95, 1.90); force (-1.49, 1.31, 2.10)

COC(=O)C/C(=N/CC(C)=O)OC

Energy above the relaxed shape: 6.85 eV

C1: at (2.32, -1.07, 3.08); force (-3.22, -13.35, 0.81)
O2: at (2.20, -1.44, 1.69); force (0.99, -0.42, 2.47)
C3: at (1.40, -0.60, 1.19); force (0.95, -3.95, -10.73)
O4: at (0.76, 0.27, 1.49); force (-4.14, 6.29, 5.41)
C5: at (1.22, -0.89, -0.50); force (3.88, -7.22, 7.15)
C6: at (0.13, -0.33, -1.03); force (-7.40, -5.19, -3.17)
N7: at (-0.94, -1.09, -1.35); force (1.48, 1.36, 0.44)
C8: at (-1.99, -0.36, -2.07); force (-2.99, -0.95, 6.93)
C9: at (-2.74, 0.70, -1.13); force (-2.70, 3.88, -3.52)
C10: at (-2.71, 0.51, 0.35); force (1.31, 8.06, -3.05)
O11: at (-3.50, 1.69, -1.68); force (4.05, -5.22, 2.78)
O12: at (0.13, 0.82, -1.49); force (1.71, 6.48, -0.97)
C13: at (1.27, 1.60, -1.14); force (3.22, 3.53, -1.06)
H14: at (2.59, -0.21, 3.16); force (3.27, 10.10, 1.28)
H15: at (3.00, -1.89, 3.39); force (0.24, 1.22, 0.34)
H16: at (1.38, -1.37, 3.67); force (0.94, 1.01, -1.09)
H17: at (1.11, -2.06, -0.37); force (-0.43, 2.17, -0.73)
H18: at (2.17, -0.88, -0.89); force (1.92, 0.99, -1.44)
H19: at (-1.87, 0.04, -2.95); force (1.66, 2.39, -4.79)
H20: at (-2.91, -0.95, -2.19); force (0.67, -0.82, 0.01)
H21: at (-2.77, -0.35, 0.67); force (-1.29, -9.18, 2.45)
H22: at (-1.71, 0.72, 0.73); force (0.17, 0.91, -0.12)
H23: at (-3.46, 1.13, 0.78); force (-0.28, 0.62, 0.40)
H24: at (2.38, 1.31, -1.76); force (-3.45, 0.36, 1.78)
H25: at (1.52, 1.72, 0.01); force (-0.83, -0.64, -2.51)
H26: at (1.06, 2.70, -1.55); force (0.28, -2.44, 0.93)

C#CCC[C@@H](Cl)c1ccccc1

Energy above the relaxed shape: 11.96 eV

C1: at (-0.53, -1.26, -3.38); force (2.18, -3.67, 8.13)
C2: at (-0.16, -1.84, -2.14); force (-1.77, 5.80, -7.63)
C3: at (0.40, -1.81, -0.63); force (-17.02, -15.49, -7.83)
C4: at (-0.88, -1.89, 0.17); force (4.52, 4.55, 1.47)
C5: at (-1.36, -0.44, 0.14); force (-2.71, -3.17, 3.09)
Cl6: at (-2.65, -0.47, 1.49); force (-0.71, 0.05, 0.08)
C7: at (-0.42, 0.50, 0.63); force (0.33, 5.99, -8.77)
C8: at (0.06, 1.74, -0.34); force (-21.91, -18.94, -6.01)
C9: at (0.94, 2.37, -0.17); force (21.79, 14.11, 8.97)
C10: at (1.72, 2.34, 1.26); force (-1.59, 1.02, -2.38)
C11: at (1.17, 1.40, 2.17); force (5.22, 6.97, -2.87)
C12: at (0.21, 0.65, 1.68); force (-2.11, -6.83, 9.44)
H13: at (-1.02, -1.08, -4.33); force (0.37, -0.43, 0.60)
H14: at (0.55, -3.01, -0.96); force (0.97, 2.27, 2.11)
H15: at (1.12, -1.39, -0.65); force (15.00, 9.44, 1.13)
H16: at (-0.30, -2.09, 1.05); force (-1.22, -0.16, 1.90)
H17: at (-1.58, -2.58, -0.04); force (-1.65, -2.04, -1.03)
H18: at (-2.00, -0.29, -0.68); force (0.15, 0.91, -1.31)
H19: at (-0.40, 1.59, -1.38); force (0.12, 0.66, 1.41)
H20: at (1.37, 3.09, -0.78); force (0.56, 1.22, -1.41)
H21: at (2.43, 3.27, 1.35); force (-1.24, -2.37, 0.48)
H22: at (1.52, 1.57, 3.12); force (0.22, -0.81, 2.22)
H23: at (-0.15, -0.06, 2.57); force (0.51, 0.92, -1.78)

CC(=O)OOC(C)=O

Energy above the relaxed shape: 9.58 eV

C1: at (0.39, 1.17, 2.46); force (6.00, -17.24, -6.48)
C2: at (0.19, 1.03, 0.86); force (3.64, -4.78, 8.89)
O3: at (-0.48, 1.56, 0.15); force (-2.72, 2.77, -4.55)
O4: at (0.98, -0.39, 0.62); force (-1.62, 3.47, -0.38)
O5: at (0.72, -0.39, -0.78); force (16.65, 6.36, 2.98)
C6: at (-0.19, -0.96, -1.14); force (-14.92, -3.79, 14.86)
C7: at (-0.43, -1.00, -2.33); force (-3.49, -3.50, -24.23)
O8: at (-1.14, -1.06, -0.27); force (0.52, -2.02, -1.62)
H9: at (0.17, 1.91, 2.81); force (-4.79, 14.65, 6.21)
H10: at (-0.28, 0.20, 3.09); force (2.36, 2.91, -2.32)
H11: at (1.61, 1.08, 2.62); force (-3.30, -0.29, -0.20)
H12: at (-1.22, -1.79, -2.98); force (1.40, 2.15, 3.16)
H13: at (-0.51, -0.12, -3.15); force (-0.04, -0.88, 2.94)
H14: at (0.42, -1.44, -2.93); force (0.29, 0.20, 0.74)

O=C(O)C/C=C/[C@@H](O)CCO

Energy above the relaxed shape: 2.06 eV

O1: at (1.09, 2.20, -2.09); force (2.06, -0.75, -3.83)
C2: at (0.24, 2.64, -1.43); force (-1.79, -0.13, 7.11)
O3: at (-1.00, 3.08, -1.71); force (1.45, -0.14, -3.91)
C4: at (0.42, 2.52, 0.16); force (-7.72, 1.53, -1.12)
C5: at (-0.32, 1.24, 0.68); force (-2.73, 5.58, -3.29)
C6: at (0.34, 0.24, 1.08); force (1.96, -4.14, 2.68)
C7: at (-0.34, -1.03, 1.56); force (4.10, -1.30, -0.54)
O8: at (-1.66, -1.10, 1.37); force (-2.57, -0.59, -2.69)
C9: at (0.43, -2.25, 0.83); force (1.65, 2.09, -0.80)
C10: at (0.49, -2.11, -0.73); force (-2.80, 0.63, 2.79)
O11: at (-0.97, -1.96, -1.18); force (2.52, -0.90, 2.76)
H12: at (-0.92, 3.06, -2.74); force (-1.06, 0.24, 2.15)
H13: at (-0.21, 3.45, 0.60); force (1.85, -1.88, -0.69)
H14: at (1.38, 2.52, 0.40); force (4.30, 0.17, 1.05)
H15: at (-1.44, 1.26, 0.52); force (1.67, -0.32, 0.42)
H16: at (1.42, 0.27, 1.29); force (-0.39, 0.07, -0.38)
H17: at (-0.06, -1.15, 2.63); force (-0.59, 0.07, -0.26)
H18: at (-1.80, -1.32, 0.37); force (0.35, 0.61, 2.61)
H19: at (1.53, -2.33, 1.14); force (-1.43, 0.31, -0.08)
H20: at (-0.02, -3.16, 1.12); force (-0.72, -1.12, 0.22)
H21: at (1.04, -1.24, -1.00); force (0.08, 0.72, -0.28)
H22: at (0.99, -2.96, -1.08); force (0.06, -1.28, -1.03)
H23: at (-0.86, -1.83, -2.08); force (-0.25, 0.51, -2.88)